Computed positions (Å) and forces (eV/Å, ±0.009), distorted molecules. Atoms in the order of the SMILES, hydrogens last

## C[S@](=O)/C(O)=C\C(=O)COc1ccccc1

Energy above the relaxed shape: 9.143 eV

28
positions, forces
C 2.323 0.029 2.584 -4.273 -2.856 0.671
S 1.893 -1.822 2.781 2.384 -0.937 -2.922
O 3.232 -2.617 2.751 -1.367 1.099 -0.193
C 1.653 -1.912 0.846 -21.448 9.638 11.077
O 2.424 -2.346 0.236 18.441 -8.877 -10.775
C 0.387 -1.534 0.220 1.009 -0.436 6.602
C -0.760 -1.299 1.110 -0.596 3.915 1.808
O -0.714 -0.848 2.319 1.145 -1.924 -2.024
C -2.219 -0.976 0.513 10.695 1.109 -4.464
O -1.744 -0.898 -0.946 -2.462 3.739 0.032
C -1.589 0.472 -1.382 0.246 -4.147 -4.118
C -1.250 1.498 -0.636 2.750 1.542 6.007
C -0.519 2.580 -1.143 -1.975 5.937 2.254
C -0.732 3.056 -2.460 0.132 -6.908 1.490
C -1.032 1.978 -3.325 -1.743 -2.981 6.789
C -1.443 0.683 -2.821 -1.571 -0.209 0.528
H 3.044 0.104 1.847 1.157 0.465 -1.428
H 2.653 0.019 3.573 0.679 1.600 1.576
H 1.201 0.233 2.394 1.977 0.899 0.285
H 3.241 -2.486 0.811 0.383 -0.713 0.123
H 0.339 -1.734 -0.761 -0.467 -0.524 -3.222
H -2.506 -0.140 0.910 -2.351 4.275 2.068
H -2.593 -1.810 0.451 -5.512 -7.890 0.234
H -1.178 1.420 0.576 -0.317 -0.020 -3.069
H -0.297 3.473 -0.267 -0.247 -2.668 -2.554
H -0.527 3.854 -2.992 1.549 4.474 -1.260
H -0.981 1.977 -4.281 0.144 0.860 -6.319
H -1.969 -0.133 -3.462 1.638 1.538 0.801

## N/C=N/CN

Energy above the relaxed shape: 1.923 eV

12
positions, forces
N 0.556 -2.301 0.140 5.947 3.842 1.073
C -0.001 -1.133 -0.268 2.741 3.794 2.345
N 0.639 0.071 0.055 -4.037 -4.658 -1.854
C -0.174 1.163 -0.537 3.838 -0.831 -3.504
N -0.380 2.207 0.325 -8.557 -1.749 1.347
H 1.343 -2.196 0.899 -1.937 0.140 -2.341
H 0.041 -3.008 0.398 -3.764 -4.370 1.067
H -0.961 -1.255 -0.765 0.095 0.425 -0.189
H -1.086 0.828 -1.052 0.094 0.091 0.444
H 0.571 1.509 -1.403 -1.755 -0.185 1.438
H 0.331 2.503 0.792 6.141 2.241 2.789
H -0.964 1.790 1.195 1.193 1.259 -2.614

## C=C[C@H](OC(C)=O)C1CC1

Energy above the relaxed shape: 3.230 eV

22
positions, forces
C 0.771 -1.548 2.424 -0.234 -3.738 -4.590
C 0.468 -0.395 1.937 -1.918 5.410 0.384
C -0.194 0.107 0.539 3.746 -0.844 4.052
O -0.077 -1.087 -0.329 2.482 2.580 3.881
C -1.013 -1.085 -1.152 -2.150 -4.424 -2.911
C -0.864 -2.443 -1.971 -1.802 9.265 -6.006
O -1.917 -0.308 -1.194 -0.967 0.774 -0.920
C 0.812 1.199 0.047 -4.832 -0.038 1.008
C 0.399 2.633 0.394 1.158 2.385 4.673
C 0.133 2.126 -0.885 2.802 0.765 -3.496
H 1.230 -1.763 3.319 0.658 -0.274 1.815
H 0.699 -2.364 1.579 0.179 0.950 2.175
H 0.530 0.503 2.680 -0.038 -1.329 -1.498
H -1.240 0.453 0.846 1.530 -0.552 -1.290
H -1.760 -2.299 -2.681 1.427 -1.435 1.013
H -0.648 -3.239 -1.510 0.474 -6.067 4.081
H 0.086 -2.295 -2.575 -1.137 0.132 0.259
H 1.816 0.991 -0.008 1.915 -0.741 -0.239
H -0.484 2.762 1.074 1.141 -0.161 -0.463
H 1.283 3.442 0.632 -2.395 -2.189 -0.886
H 0.843 2.540 -1.590 -0.395 -0.075 -0.628
H -0.809 1.928 -1.260 -1.642 -0.392 -0.417

## CS(=O)(=O)CCCC(=O)O

Energy above the relaxed shape: 0.570 eV

20
positions, forces
C -2.892 0.568 0.818 0.010 0.000 0.004
S -1.223 1.036 0.478 0.007 -0.023 0.064
O -1.120 1.296 -0.931 0.001 0.002 -0.005
O -0.845 2.058 1.414 -0.011 -0.004 -0.025
C -0.298 -0.433 0.860 -0.034 -0.013 0.128
C 1.205 -0.173 0.829 -0.302 1.065 -0.835
C 1.722 0.263 -0.595 4.317 -7.597 3.903
C 1.645 -0.971 -1.525 -0.619 1.133 -0.177
O 1.169 -2.056 -1.298 0.309 0.279 0.232
O 2.141 -0.638 -2.729 0.108 -0.153 -0.105
H -3.162 -0.278 0.192 0.002 0.001 -0.006
H -3.495 1.435 0.561 -0.009 0.001 -0.001
H -2.994 0.335 1.874 0.002 0.002 -0.002
H -0.608 -0.730 1.861 -0.036 -0.011 0.014
H -0.590 -1.200 0.145 0.002 -0.005 -0.016
H 1.692 -1.069 1.213 0.169 0.056 -0.391
H 1.434 0.644 1.514 -0.049 -0.042 0.096
H 2.841 0.385 -0.458 -1.214 0.345 -0.361
H 1.307 1.036 -0.981 -2.696 5.003 -2.467
H 2.016 -1.407 -3.298 0.042 -0.038 -0.049

## CNC(=S)NC(C)=O

Energy above the relaxed shape: 1.656 eV

16
positions, forces
C 0.487 2.781 0.695 3.384 -4.075 3.680
N 0.351 1.252 0.492 -1.542 8.820 -3.151
C -0.197 0.923 -0.606 -1.570 -3.723 -3.284
S -0.781 1.806 -1.930 0.477 -0.320 1.284
N -0.325 -0.563 -0.769 2.137 4.106 3.115
C 0.052 -1.480 0.126 -0.299 -1.444 2.084
C -0.313 -2.908 -0.230 -4.425 3.615 -3.648
O 0.532 -1.221 1.238 0.070 0.015 -1.017
H -0.434 3.212 0.739 -2.382 1.153 0.068
H 1.067 2.809 1.711 -1.375 0.369 -1.626
H 1.144 3.191 0.000 0.668 0.534 -1.461
H 0.678 0.663 1.095 2.209 -4.540 4.395
H -0.796 -0.741 -1.556 -1.902 -1.280 -3.473
H 0.310 -3.589 0.107 3.245 -3.055 1.402
H -0.477 -2.908 -1.369 0.609 -0.587 1.575
H -1.331 -3.151 0.153 0.696 0.413 0.057

## COC(=O)c1cncs1

Energy above the relaxed shape: 2.837 eV

14
positions, forces
C -1.437 -2.289 1.135 -5.300 3.547 -1.056
O -1.223 -0.840 0.622 0.779 -2.003 -0.625
C 0.051 -0.700 0.156 0.249 -9.184 2.631
O 0.845 -1.704 0.176 -2.041 2.858 -0.257
C 0.403 0.509 -0.204 6.162 5.818 -4.290
C 1.706 1.020 -0.860 -5.300 -1.400 3.046
N 1.781 2.230 -1.235 -1.971 2.567 -0.326
C 0.526 2.768 -1.046 3.093 0.532 -1.203
S -0.568 1.756 -0.485 -4.741 1.197 1.350
H -1.356 -3.116 0.452 0.300 0.339 -0.626
H -2.619 -2.093 1.438 3.213 -1.075 -0.433
H -0.797 -2.324 1.921 1.514 -0.641 2.366
H 2.495 0.478 -0.958 4.614 -3.802 -0.302
H 0.353 3.762 -1.310 -0.569 1.247 -0.278

## C#CC[C@@H]1C=C[C@@H](C(C)=O)C=C1

Energy above the relaxed shape: 2.635 eV

24
positions, forces
C 3.040 2.709 -1.790 -0.035 -0.013 0.014
C 1.871 2.504 -1.576 0.040 0.031 -0.055
C 0.467 2.222 -1.287 0.128 -0.041 0.006
C 0.292 1.150 -0.190 0.856 1.173 -0.099
C 0.889 -0.156 -0.617 -0.020 0.066 0.023
C 0.233 -1.317 -0.594 0.985 -1.286 -0.389
C -1.179 -1.468 -0.112 2.892 -2.262 -0.922
C -1.270 -2.324 1.159 -0.223 0.099 0.318
C -0.288 -2.024 2.259 0.027 -0.031 -0.023
O -2.118 -3.181 1.264 0.181 0.111 -0.172
C -1.505 -0.136 0.102 -13.347 -5.696 2.477
C -1.160 1.016 0.159 5.387 7.927 -0.356
H 4.066 2.897 -1.986 0.007 0.007 -0.001
H -0.024 3.143 -0.968 -0.004 0.007 0.006
H -0.034 1.886 -2.197 -0.006 0.001 -0.003
H 0.837 1.516 0.687 0.101 -0.007 -0.003
H 1.909 -0.124 -0.979 -0.008 -0.011 -0.002
H 0.731 -2.217 -0.932 0.185 0.016 -0.081
H -1.777 -2.004 -0.852 -0.200 0.395 0.026
H -0.159 -0.949 2.377 -0.005 0.006 0.014
H 0.686 -2.436 1.990 0.001 0.005 0.003
H -0.628 -2.477 3.185 -0.004 0.013 -0.021
H -2.874 -0.159 0.429 3.332 -0.048 -0.777
H -1.691 1.933 0.392 -0.272 -0.462 0.017

## C=CO[C@H](/C=C\[S@](C)=O)CC

Energy above the relaxed shape: 0.658 eV

25
positions, forces
C -2.179 -0.470 -2.536 6.239 3.797 8.145
C -2.599 0.390 -1.515 -0.309 -1.549 -2.332
O -1.959 0.955 -0.463 0.036 -0.411 -0.533
C -0.573 0.635 -0.313 0.157 -0.032 0.010
C -0.463 -0.773 0.210 0.015 -0.028 0.002
C 0.551 -1.635 0.103 -0.046 0.026 0.004
S 2.025 -1.415 -0.851 0.013 0.011 -0.034
C 3.159 -1.488 0.544 0.023 -0.011 -0.009
O 2.077 -0.030 -1.375 -0.001 -0.012 0.020
C 0.005 1.657 0.658 0.014 -0.032 0.001
C -0.589 1.588 2.057 0.000 -0.007 -0.016
H -2.760 -0.772 -3.223 -4.166 -2.078 -4.808
H -1.075 -0.762 -2.460 -1.851 0.132 -0.642
H -3.634 0.701 -1.531 -0.062 0.143 0.178
H -0.067 0.739 -1.271 -0.013 -0.002 -0.009
H -1.329 -1.102 0.776 0.001 -0.004 0.002
H 0.485 -2.623 0.545 0.001 0.004 -0.001
H 2.931 -0.664 1.216 0.001 0.009 0.010
H 3.052 -2.447 1.047 0.002 0.000 0.005
H 4.162 -1.387 0.136 -0.027 0.003 0.008
H 1.084 1.500 0.681 -0.020 0.004 -0.007
H -0.168 2.642 0.224 0.000 0.023 -0.004
H -0.358 0.639 2.541 0.000 0.001 0.001
H -0.189 2.385 2.682 0.005 0.004 0.005
H -1.671 1.697 2.024 -0.011 0.005 0.007